## Computed bond dissociation enthalpies (isolated molecules, 298.15 K, from a machine-learned potential, ±0.02 eV)

### N#CCCF

bond: radicals formed, bond dissociation enthalpy (eV)
C-C: [C]#N + [CH2]CF, 5.205
C-C: [CH2]C#N + [CH2]F, 3.640
C-F: [CH2]CC#N + [F] (fluorine atom), 4.874
C-H: N#C[CH]CF + [H] (hydrogen atom), 4.105
C-H: N#CC[CH]F + [H] (hydrogen atom), 4.373

### N#CCCOc1ccccc1

C-C: [C]#N + [CH2]COc1ccccc1, 5.239
C-C: [CH2]C#N + [CH2]Oc1ccccc1, 3.502
C-O: [CH2]CC#N + [O]c1ccccc1 (phenoxy radical), 2.922
C-O: N#CCC[O] + [c]1ccccc1 (phenyl radical), 4.421
C-H: N#C[CH]COc1ccccc1 + [H] (hydrogen atom), 4.097
C-H: N#CC[CH]Oc1ccccc1 + [H] (hydrogen atom), 4.208
C-H: N#CCCOc1[c]cccc1 + [H] (hydrogen atom), 4.887
C-H: N#CCCOc1c[c]ccc1 + [H] (hydrogen atom), 4.887
C-H: N#CCCOc1cc[c]cc1 + [H] (hydrogen atom), 4.936

### N#CCCS

C-C: [C]#N + [CH2]CS, 5.184
C-C: [CH2]C#N + [CH2]S, 3.322
C-S: [CH2]CC#N + [SH] (sulfanyl radical), 3.267
C-H: N#C[CH]CS + [H] (hydrogen atom), 4.024
C-H: N#CC[CH]S + [H] (hydrogen atom), 4.106
S-H: N#CCC[S] + [H] (hydrogen atom), 3.809

### N#CCCc1ccc(F)cc1

C-C: [C]#N + [CH2]Cc1ccc(F)cc1, 5.254
C-C: [CH2]C#N + [CH2]c1ccc(F)cc1, 3.082
C-C: [CH2]CC#N + Fc1cc[c]cc1, 4.529
C-F: N#CCCc1cc[c]cc1 + [F] (fluorine atom), 5.489
C-H: N#C[CH]Cc1ccc(F)cc1 + [H] (hydrogen atom), 4.054
C-H: N#CC[CH]c1ccc(F)cc1 + [H] (hydrogen atom), 3.884
C-H: N#CCCc1[c]cc(F)cc1 + [H] (hydrogen atom), 4.890
C-H: N#CCCc1c[c]c(F)cc1 + [H] (hydrogen atom), 4.999

### N#CCCc1ccco1

C-C: [C]#N + [CH2]Cc1ccco1, 5.264
C-C: [CH2]C#N + [CH2]c1ccco1, 2.943
C-C: [CH2]CC#N + [c]1ccco1, 4.899
C-H: N#C[CH]Cc1ccco1 + [H] (hydrogen atom), 4.073
C-H: N#CC[CH]c1ccco1 + [H] (hydrogen atom), 3.728
C-H: N#CCCc1[c]cco1 + [H] (hydrogen atom), 5.209
C-H: N#CCCc1c[c]co1 + [H] (hydrogen atom), 5.209
C-H: N#CCCc1cc[c]o1 + [H] (hydrogen atom), 5.207

### N#CCCc1cccs1

C-C: [C]#N + [CH2]Cc1cccs1, 5.238
C-C: [CH2]C#N + [CH2]c1cccs1, 2.954
C-C: [CH2]CC#N + [c]1cccs1, 4.708
C-H: N#C[CH]Cc1cccs1 + [H] (hydrogen atom), 4.053
C-H: N#CC[CH]c1cccs1 + [H] (hydrogen atom), 3.734
C-H: N#CCCc1[c]ccs1 + [H] (hydrogen atom), 5.010
C-H: N#CCCc1c[c]cs1 + [H] (hydrogen atom), 5.013
C-H: N#CCCc1cc[c]s1 + [H] (hydrogen atom), 5.109

### N#Cc1ccc(CCBr)cc1

C-C: [C]#N + BrCCc1cc[c]cc1, 5.800
C-C: N#Cc1cc[c]cc1 + [CH2]CBr, 4.382
C-C: [CH2]c1ccc(C#N)cc1 + [CH2]Br, 3.329
C-Br: [CH2]Cc1ccc(C#N)cc1 + [Br] (bromine atom), 3.081
C-H: N#Cc1[c]cc(CCBr)cc1 + [H] (hydrogen atom), 4.967
C-H: N#Cc1c[c]c(CCBr)cc1 + [H] (hydrogen atom), 4.918
C-H: N#Cc1ccc([CH]CBr)cc1 + [H] (hydrogen atom), 3.746
C-H: N#Cc1ccc(C[CH]Br)cc1 + [H] (hydrogen atom), 4.295

### N#Cc1ccc(CCC(=O)O)cc1

C-C: [C]#N + O=C(O)CCc1cc[c]cc1, 5.826
C-C: N#Cc1cc[c]cc1 + [CH2]CC(=O)O, 4.506
C-C: [CH2]c1ccc(C#N)cc1 + [CH2]C(=O)O, 3.198
C-C: [CH2]Cc1ccc(C#N)cc1 + O=[C]O, 4.060
C-O: N#Cc1ccc(CC[C]=O)cc1 + [OH] (hydroxyl radical), 4.768
C-H: N#Cc1[c]cc(CCC(=O)O)cc1 + [H] (hydrogen atom), 4.960
C-H: N#Cc1c[c]c(CCC(=O)O)cc1 + [H] (hydrogen atom), 4.933
C-H: N#Cc1ccc([CH]CC(=O)O)cc1 + [H] (hydrogen atom), 3.817
C-H: N#Cc1ccc(C[CH]C(=O)O)cc1 + [H] (hydrogen atom), 4.100
O-H: N#Cc1ccc(CCC([O])=O)cc1 + [H] (hydrogen atom), 4.790